Reaction enthalpies from bond strengths (computed, isolated molecules, 298.15 K, bond dissociation enthalpies in kcal/mol, machine-learned potential, ±0.6 kcal/mol)

O=CN1CCOC(C(F)(F)F)C1 + N (ammonia) -> NC(F)(F)F + O=CN1CCOCC1; broken C-C in O=CN1CCOC(C(F)(F)F)C1 95.3, N-H in N (ammonia) 107.2; formed C-N in NC(F)(F)F 104.3, C-H in O=CN1CCOCC1 97.3; ΔH 202.5 - 201.6 = 0.9 kcal/mol

COC(=O)C(C)CCCN + BrBr (bromine) -> COC(=O)C(C)Br + NCCCBr; broken C-C in COC(=O)C(C)CCCN 82.1, Br-Br in BrBr (bromine) 46.0; formed C-Br in COC(=O)C(C)Br 61.4, C-Br in NCCCBr 72.0; ΔH 128.1 - 133.4 = -5.3 kcal/mol